Conformers of CC[C@H]1C[C@@H](C(C)(C)C)CCC1=O (calculated, isolated molecules, atoms numbered as in the SMILES, hydrogens last, ±0.4 kJ/mol):

conformer: shape | ΔE (kJ/mol)
1: C1-C2-C3-C4 166°; C4-C5-C6-C7 -60° | 0.00
2: C1-C2-C3-C4 63°; C4-C5-C6-C7 -59° | 1.51
3: C1-C2-C3-C4 -58°; C4-C5-C6-C7 73° | 12.95
4: C1-C2-C3-C4 170°; C4-C5-C6-C7 54° | 14.00
5: C1-C2-C3-C4 -66°; C4-C5-C6-C7 -66° | 15.33